A molecule relaxed and distorted: calculated positions (Å); atoms in the order of the SMILES, hydrogens last

O=C(/C=C/c1ccc([N+](=O)[O-])cc1)OCCCO:

Relaxed:
Positions:
O1 2.988 0.146 -0.971
C2 1.810 0.423 -0.890
C3 1.017 0.130 0.318
C4 -0.286 0.414 0.432
C5 -1.125 0.142 1.600
C6 -2.497 0.394 1.507
C7 -3.347 0.148 2.576
C8 -2.801 -0.351 3.746
N9 -3.688 -0.617 4.886
O10 -3.184 -1.081 5.897
O11 -4.874 -0.357 4.750
C12 -1.443 -0.609 3.880
C13 -0.611 -0.358 2.804
O14 1.104 1.012 -1.859
C15 1.815 1.358 -3.070
C16 1.653 0.287 -4.126
C17 2.279 -1.049 -3.755
O18 3.669 -0.951 -3.531
H19 1.587 -0.346 1.103
H20 -0.781 0.879 -0.412
H21 -2.902 0.783 0.584
H22 -4.407 0.335 2.516
H23 -1.064 -0.993 4.814
H24 0.448 -0.548 2.905
H25 2.862 1.525 -2.830
H26 1.365 2.292 -3.392
H27 2.128 0.656 -5.038
H28 0.591 0.145 -4.339
H29 1.774 -1.473 -2.881
H30 2.140 -1.750 -4.577
H31 3.784 -0.585 -2.648

2570 meV higher:
Positions:
O1 2.996 0.132 -1.027
C2 1.790 0.423 -0.956
C3 0.968 0.188 0.331
C4 -0.377 0.465 0.396
C5 -1.078 0.152 1.585
C6 -2.500 0.363 1.528
C7 -3.357 0.236 2.573
C8 -2.767 -0.403 3.711
N9 -3.651 -0.516 4.903
O10 -3.192 -1.058 5.937
O11 -4.878 -0.408 4.819
C12 -1.405 -0.642 3.888
C13 -0.593 -0.373 2.822
O14 1.061 1.028 -1.840
C15 1.939 1.336 -3.122
C16 1.676 0.278 -4.077
C17 2.215 -1.034 -3.751
O18 3.624 -0.962 -3.548
H19 1.570 -0.374 1.088
H20 -0.749 0.872 -0.369
H21 -2.931 0.770 0.583
H22 -4.402 0.341 2.525
H23 -1.079 -0.989 4.750
H24 0.471 -0.559 2.864
H25 2.915 1.556 -2.845
H26 1.355 2.296 -3.384
H27 2.116 0.714 -5.043
H28 0.536 0.168 -4.424
H29 1.741 -1.409 -2.933
H30 2.149 -1.707 -4.601
H31 3.746 -0.566 -2.701